Conformers (computed, gas phase, atoms numbered as in the SMILES, hydrogens last, machine-learned potential, ±0.004 eV)

**C=C[C@@H](N/C=C/c1ccc(N)cc1)C(F)F**

conformer: shape | ΔE (eV)
1: C1-C2-C3-N4 15°; C2-C3-N4-C5 -163°; C3-N4-C5-C6 13°; C5-C6-C7-C8 -20°; C9-C10-N11-H26 -155° | 0.000
2: C1-C2-C3-N4 6°; C2-C3-N4-C5 -78°; C3-N4-C5-C6 148°; C5-C6-C7-C8 162°; C9-C10-N11-H26 27° | 0.006
3: C1-C2-C3-N4 122°; C2-C3-N4-C5 -72°; C3-N4-C5-C6 -13°; C5-C6-C7-C8 -158°; C9-C10-N11-H26 156° | 0.008
4: C1-C2-C3-N4 127°; C2-C3-N4-C5 -165°; C3-N4-C5-C6 12°; C5-C6-C7-C8 157°; C9-C10-N11-H26 156° | 0.041
5: C1-C2-C3-N4 10°; C2-C3-N4-C5 -162°; C3-N4-C5-C6 -149°; C5-C6-C7-C8 20°; C9-C10-N11-H26 -156° | 0.061

**C=C[C@@H](N/C=C\c1ccc(N)cc1)C(F)F**

1: C1-C2-C3-N4 13°; C2-C3-N4-C5 -165°; C3-N4-C5-C6 -145°; C5-C6-C7-C8 -139°; C9-C10-N11-H26 27° | 0.000
2: C1-C2-C3-N4 14°; C2-C3-N4-C5 69°; C3-N4-C5-C6 150°; C5-C6-C7-C8 37°; C9-C10-N11-H26 27° | 0.017
3: C1-C2-C3-N4 -15°; C2-C3-N4-C5 -154°; C3-N4-C5-C6 153°; C5-C6-C7-C8 35°; C9-C10-N11-H26 156° | 0.025
4: C1-C2-C3-N4 15°; C2-C3-N4-C5 69°; C3-N4-C5-C6 147°; C5-C6-C7-C8 135°; C9-C10-N11-H26 -28° | 0.030
5: C1-C2-C3-N4 -132°; C2-C3-N4-C5 60°; C3-N4-C5-C6 149°; C5-C6-C7-C8 36°; C9-C10-N11-H26 -156° | 0.041

**C=C[C@@H](N/C=C/c1ccc(N)cc1)P(C)C**

1: C1-C2-C3-N4 144°; C2-C3-N4-C5 -76°; C3-N4-C5-C6 15°; C5-C6-C7-C8 -159°; C9-C10-N11-H26 155° | 0.000
2: C1-C2-C3-N4 131°; C2-C3-N4-C5 -67°; C3-N4-C5-C6 -12°; C5-C6-C7-C8 -160°; C9-C10-N11-H26 -155° | 0.003
3: C1-C2-C3-N4 -11°; C2-C3-N4-C5 -72°; C3-N4-C5-C6 -7°; C5-C6-C7-C8 21°; C9-C10-N11-H26 -157° | 0.007
4: C1-C2-C3-N4 137°; C2-C3-N4-C5 -65°; C3-N4-C5-C6 -145°; C5-C6-C7-C8 12°; C9-C10-N11-H26 -157° | 0.017
5: C1-C2-C3-N4 7°; C2-C3-N4-C5 -126°; C3-N4-C5-C6 -14°; C5-C6-C7-C8 16°; C9-C10-N11-H26 -156° | 0.069